## Tautomers (calculated, isolated molecules, 298.15 K, machine-learned potential, ±0.7 kcal/mol)

tautomer A	tautomer B	ΔH (A to B) (kcal/mol)	ΔG (A to B) (kcal/mol)
CC(=O)Nc1c[nH]c2cc(C3CC3)ccc12	CC(O)=Nc1c[nH]c2cc(C3CC3)ccc12	11.5	12.2
CC(=O)Nc1c[nH]c2cc(C3CC3)ccc12	C=C(O)Nc1c[nH]c2cc(C3CC3)ccc12	26.0	26.3
CC(=O)Nc1c[nH]c2cc(CO)ccc12	C=C(O)Nc1c[nH]c2cc(CO)ccc12	26.2	26.4
CC(=O)Nc1c[nH]c2cc(CO)ccc12	CC(O)=Nc1c[nH]c2cc(CO)ccc12	11.5	11.9
CC(=O)Nc1c[nH]c2cc(Cl)ccc12	C=C(O)Nc1c[nH]c2cc(Cl)ccc12	25.4	25.8
CC(=O)Nc1c[nH]c2cc(Cl)ccc12	CC(O)=Nc1c[nH]c2cc(Cl)ccc12	11.5	12.0
CC(=O)Nc1c[nH]c2cc(N(C)C)ccc12	C=C(O)Nc1c[nH]c2cc(N(C)C)ccc12	25.8	26.2
CC(=O)Nc1c[nH]c2cc(N(C)C)ccc12	CC(O)=Nc1c[nH]c2cc(N(C)C)ccc12	11.3	11.8
CC(=O)Nc1c[nH]c2cc(O)ccc12	CC(=O)N=C1C=NC2=C1CCC(=O)C2	37.9	37.5
CC(=O)Nc1c[nH]c2cc(O)ccc12	C=C(O)NC1=CN=C2CC(=O)C=CC12	54.6	54.8
CC(=O)Nc1c[nH]c2cc(O)ccc12	CC(O)=Nc1c[nH]c2cc(O)ccc12	11.2	11.9
CC(=O)Nc1c[nH]c2cc(O)ccc12	CC(=O)NC1=C2CC=C(O)C=C2N=C1	30.5	30.4
CC(=O)Nc1c[nH]c2cc([N+](=O)[O-])ccc12	C=C(O)Nc1c[nH]c2cc([N+](=O)[O-])ccc12	25.3	25.8
CC(=O)Nc1c[nH]c2cc([N+](=O)[O-])ccc12	CC(O)=Nc1c[nH]c2cc([N+](=O)[O-])ccc12	11.6	12.2